## Bonds broken and formed (calculated, isolated molecules, 298.15 K, bond dissociation enthalpies in kJ/mol, ±2 kJ/mol)

C=CCNC=CC(N)=O + CCl → CC(N)=O + C=CCNC=CCl
Broken: C-C in C=CCNC=CC(N)=O 450.6, C-Cl in CCl 349.7
Formed: C-C in CC(N)=O 366.9, C-Cl in C=CCNC=CCl 407.8
ΔH = 800.3 - 774.7 = 25.6 kJ/mol

COCCCC1CC1 + Br → CBr + OCCCC1CC1
Broken: C-O in COCCCC1CC1 350.9, Br-H in Br 364.7
Formed: C-Br in CBr 293.5, O-H in OCCCC1CC1 437.9
ΔH = 715.6 - 731.4 = -15.8 kJ/mol

O=S(=O)(CO)NCBr + [H][H] → CBr + NS(=O)(=O)CO
Broken: C-N in O=S(=O)(CO)NCBr 379.7, H-H in [H][H] 435.4
Formed: C-H in CBr 420.9, N-H in NS(=O)(=O)CO 449.2
ΔH = 815.1 - 870.1 = -55.0 kJ/mol

C=CNCC(=O)O + Br → O=C(O)CBr + C=CN
Broken: C-N in C=CNCC(=O)O 286.4, Br-H in Br 364.7
Formed: C-Br in O=C(O)CBr 259.6, N-H in C=CN 370.8
ΔH = 651.1 - 630.4 = 20.7 kJ/mol